## Bond lengths and angles, calculated (gas phase, atoms numbered as in the SMILES, hydrogens last)

### C=C(C)C[C@H](C)OC(=O)CP(C)C

bond: length (Å)
C1=C2: 1.335
C2-C3: 1.500
C2-C4: 1.503
C4-C5: 1.525
C5-C6: 1.512
C5-O7: 1.445
O7-C8: 1.348
C8=O9: 1.205
C8-C10: 1.500
C10-P11: 1.860
P11-C12: 1.836
P11-C13: 1.838

angle: value (degrees)
C1-C2-C3: 122.2
C1-C2-C4: 121.0
C3-C2-C4: 116.8
C2-C4-C5: 114.1
C4-C5-C6: 112.1
C4-C5-O7: 108.6
C6-C5-O7: 106.5
C5-O7-C8: 117.5
O7-C8-O9: 124.4
O7-C8-C10: 110.8
O9-C8-C10: 124.8
C8-C10-P11: 112.5
C10-P11-C12: 99.6
C10-P11-C13: 97.0

### N#CCBCC(=O)O

bond: length (Å)
N1#C2: 1.156
C2-C3: 1.457
C3-B4: 1.575
B4-C5: 1.562
C5-C6: 1.492
C6=O7: 1.203
C6-O8: 1.351

angle: value (degrees)
N1-C2-C3: 177.0
C2-C3-B4: 115.2
C3-B4-C5: 121.0
B4-C5-C6: 113.7
C5-C6-O7: 125.6
C5-C6-O8: 111.7
O7-C6-O8: 122.6

### O=C(Nc1nnno1)c1cnccn1

bond: length (Å)
O1=C2: 1.205
C2-N3: 1.382
N3-C4: 1.359
C4:N5: 1.306
N5:N6: 1.367
N6:N7: 1.243
N7:O8: 1.454
C2-C9: 1.498
C9:C10: 1.391
C10:N11: 1.333
N11:C12: 1.333
C12:C13: 1.393
C13:N14: 1.330
O8:C4: 1.313
N14:C9: 1.334

angle: value (degrees)
O1-C2-N3: 125.0
O1-C2-C9: 122.9
N3-C2-C9: 112.2
C2-N3-C4: 126.5
N3-C4-N5: 123.5
N3-C4-O8: 122.0
N5-C4-O8: 114.6
C4-N5-N6: 103.1
N5-N6-N7: 113.3
N6-N7-O8: 106.6
N7-O8-C4: 102.5
C2-C9-C10: 119.6
C2-C9-N14: 118.0
C10-C9-N14: 122.4

### O=C(O[C@H]1CCNC1)[C@H]1C[C@H]2CNCC[C@H]2CO1

bond: length (Å)
O1=C2: 1.206
C2-O3: 1.335
O3-C4: 1.451
C4-C5: 1.524
C5-C6: 1.552
C6-N7: 1.470
N7-C8: 1.461
C2-C9: 1.529
C9-C10: 1.528
C10-C11: 1.528
C11-C12: 1.531
C12-N13: 1.458
N13-C14: 1.459
C14-C15: 1.529
C15-C16: 1.529
C16-C17: 1.522
C17-O18: 1.422
C8-C4: 1.525
O18-C9: 1.407
C16-C11: 1.534

angle: value (degrees)
O1-C2-O3: 124.4
O1-C2-C9: 122.1
O3-C2-C9: 113.5
C2-O3-C4: 115.6
O3-C4-C5: 106.3
O3-C4-C8: 109.7
C5-C4-C8: 103.3
C4-C5-C6: 104.5
C5-C6-N7: 107.5
C6-N7-C8: 104.6
N7-C8-C4: 105.4
C2-C9-C10: 111.8
C2-C9-O18: 114.7
C10-C9-O18: 112.6

### O=C(O[C@H]1CCNC1)[C@H]1C[C@H]2CNCC[C@@H]2CO1

bond: length (Å)
O1=C2: 1.206
C2-O3: 1.333
O3-C4: 1.447
C4-C5: 1.529
C5-C6: 1.551
C6-N7: 1.470
N7-C8: 1.461
C2-C9: 1.513
C9-C10: 1.529
C10-C11: 1.521
C11-C12: 1.519
C12-N13: 1.458
N13-C14: 1.459
C14-C15: 1.522
C15-C16: 1.522
C16-C17: 1.516
C17-O18: 1.420
C8-C4: 1.521
O18-C9: 1.412
C16-C11: 1.527

angle: value (degrees)
O1-C2-O3: 124.7
O1-C2-C9: 122.8
O3-C2-C9: 112.4
C2-O3-C4: 115.9
O3-C4-C5: 110.3
O3-C4-C8: 105.0
C5-C4-C8: 103.3
C4-C5-C6: 104.2
C5-C6-N7: 107.4
C6-N7-C8: 103.8
N7-C8-C4: 105.4
C2-C9-C10: 109.7
C2-C9-O18: 109.5
C10-C9-O18: 111.8

### CP(C)C[C@](N)(O)c1ccc(N)cc1

bond: length (Å)
C1-P2: 1.834
P2-C3: 1.835
P2-C4: 1.849
C4-C5: 1.535
C5-N6: 1.441
C5-O7: 1.427
C5-C8: 1.520
C8:C9: 1.396
C9:C10: 1.386
C10:C11: 1.398
C11-N12: 1.397
C11:C13: 1.394
C13:C14: 1.391
C14:C8: 1.391

angle: value (degrees)
C1-P2-C3: 99.2
C1-P2-C4: 101.9
C3-P2-C4: 98.6
P2-C4-C5: 113.1
C4-C5-N6: 108.5
C4-C5-O7: 108.9
C4-C5-C8: 110.5
N6-C5-O7: 108.9
N6-C5-C8: 108.9
O7-C5-C8: 111.2
C5-C8-C9: 119.8
C5-C8-C14: 121.9
C9-C8-C14: 118.2
C8-C9-C10: 121.1